# Enthalpies of homolysis, computed (gas phase, 298.15 K, ±0.5 kcal/mol)

## C=CCOC=CC#CC

bond,radicals formed,enthalpy of homolysis (kcal/mol)
C-O,allyl radical ([CH2]C=C) + CC#CC=C[O],42.0
C-H,C=C[CH]OC=CC#CC + hydrogen atom ([H]),82.3
C-H,[CH2]C#CC=COCC=C + hydrogen atom ([H]),87.7
C-C,vinyl radical ([CH]=C) + [CH2]OC=CC#CC,98.6
C-H,C=CCOC=[C]C#CC + hydrogen atom ([H]),102.5
C-O,C=CC[O] + [CH]=CC#CC,102.9
C-H,C=[C]COC=CC#CC + hydrogen atom ([H]),109.4
C-H,C=CCO[C]=CC#CC + hydrogen atom ([H]),110.8
C-H,[CH]=CCOC=CC#CC + hydrogen atom ([H]),112.1
C-C,[C]#CC=COCC=C + methyl radical ([CH3]),118.0
C-C,[CH]=COCC=C + [C]#CC,138.9

## CCCNC(=O)CF

bond,radicals formed,enthalpy of homolysis (kcal/mol)
C-C,ethyl radical ([CH2]C) + [CH2]NC(=O)CF,83.0
C-C,CCCN[C]=O + [CH2]F,89.2
C-C,methyl radical ([CH3]) + [CH2]CNC(=O)CF,90.4
C-H,CC[CH]NC(=O)CF + hydrogen atom ([H]),93.5
C-H,CCCNC(=O)[CH]F + hydrogen atom ([H]),95.6
C-H,C[CH]CNC(=O)CF + hydrogen atom ([H]),99.3
C-N,CCC[NH] + O=[C]CF,100.4
C-N,[CH2]CC + [NH]C(=O)CF,100.6
C-H,[CH2]CCNC(=O)CF + hydrogen atom ([H]),101.6
C-F,[CH2]C(=O)NCCC + fluorine atom ([F]),108.9
N-H,CCC[N]C(=O)CF + hydrogen atom ([H]),111.1

## COCC(=O)CC(O)S

bond,radicals formed,enthalpy of homolysis (kcal/mol)
C-S,COCC(=O)C[CH]O + sulfanyl radical ([SH]),70.7
C-O,methoxy radical (C[O]) + [CH2]C(=O)CC(O)S,78.2
C-C,[CH2]C(=O)COC + O[CH]S,78.3
C-C,[CH2]OC + O=[C]CC(O)S,80.6
C-H,CO[CH]C(=O)CC(O)S + hydrogen atom ([H]),83.0
C-C,COC[C]=O + [CH2]C(O)S,84.0
C-O,methyl radical ([CH3]) + [O]CC(=O)CC(O)S,84.0
S-H,COCC(=O)CC(O)[S] + hydrogen atom ([H]),87.4
C-H,COCC(=O)[CH]C(O)S + hydrogen atom ([H]),90.7
C-O,COCC(=O)C[CH]S + hydroxyl radical ([OH]),92.0
C-H,COCC(=O)C[C](O)S + hydrogen atom ([H]),92.5
C-H,[CH2]OCC(=O)CC(O)S + hydrogen atom ([H]),98.7
O-H,COCC(=O)CC([O])S + hydrogen atom ([H]),106.5

## CP(C)C1CCNC1N

bond,radicals formed,enthalpy of homolysis (kcal/mol)
C-P,C[P]C + NC1[CH]CCN1,71.5
C-P,methyl radical ([CH3]) + C[P]C1CCNC1N,74.7
C-N,CP(C)C1[CH]NCC1 + amino radical ([NH2]),81.5
C-H,CP(C)C1CCN[C]1N + hydrogen atom ([H]),90.6
C-H,CP(C)C1C[CH]NC1N + hydrogen atom ([H]),90.9
N-H,CP(C)C1CC[N]C1N + hydrogen atom ([H]),92.8
C-H,CP(C)[C]1CCNC1N + hydrogen atom ([H]),93.4
C-H,CP(C)C1[CH]CNC1N + hydrogen atom ([H]),97.1
C-H,[CH2]P(C)C1CCNC1N + hydrogen atom ([H]),97.7
N-H,CP(C)C1CCNC1[NH] + hydrogen atom ([H]),100.3